Computed positions (nm), a molecule relaxed and distorted. Atoms in the order of the SMILES, hydrogens last

# COC[C@](O)(CP(C)C)OC

80.8 kJ/mol higher:
| atom | x (nm) | y (nm) | z (nm) |
| --- | --- | --- | --- |
| C1 | 0.0969 | 0.3409 | 0.1006 |
| O2 | 0.0405 | 0.2137 | 0.0786 |
| C3 | 0.1400 | 0.1152 | 0.0682 |
| C4 | 0.0873 | -0.0305 | 0.0410 |
| O5 | 0.1811 | -0.1109 | 0.0466 |
| C6 | 0.0061 | -0.0227 | -0.0956 |
| P7 | -0.0631 | -0.1896 | -0.1341 |
| C8 | -0.2353 | -0.1719 | -0.0746 |
| C9 | -0.0905 | -0.1661 | -0.3141 |
| O10 | -0.0262 | -0.0516 | 0.1332 |
| C11 | 0.0126 | -0.0440 | 0.2694 |
| H12 | 0.1607 | 0.3710 | 0.0169 |
| H13 | 0.0150 | 0.4115 | 0.1104 |
| H14 | 0.1567 | 0.3422 | 0.1923 |
| H15 | 0.1989 | 0.1087 | 0.1604 |
| H16 | 0.2091 | 0.1372 | -0.0139 |
| H17 | 0.1479 | -0.1947 | 0.0122 |
| H18 | -0.0708 | 0.0545 | -0.0997 |
| H19 | 0.0815 | -0.0006 | -0.1714 |
| H20 | -0.2350 | -0.1672 | 0.0340 |
| H21 | -0.2933 | -0.2585 | -0.1061 |
| H22 | -0.2819 | -0.0815 | -0.1140 |
| H23 | -0.1473 | -0.2505 | -0.3533 |
| H24 | -0.1453 | -0.0741 | -0.3349 |
| H25 | 0.0053 | -0.1630 | -0.3659 |
| H26 | -0.0660 | -0.0926 | 0.3263 |
| H27 | 0.1069 | -0.0960 | 0.2864 |
| H28 | 0.0209 | 0.0599 | 0.3016 |

Relaxed:
| atom | x (nm) | y (nm) | z (nm) |
| --- | --- | --- | --- |
| C1 | 0.0969 | 0.3409 | 0.1006 |
| O2 | 0.0405 | 0.2137 | 0.0786 |
| C3 | 0.1400 | 0.1152 | 0.0682 |
| C4 | 0.0745 | -0.0194 | 0.0403 |
| O5 | 0.1811 | -0.1109 | 0.0466 |
| C6 | 0.0061 | -0.0227 | -0.0956 |
| P7 | -0.0631 | -0.1896 | -0.1341 |
| C8 | -0.2353 | -0.1719 | -0.0746 |
| C9 | -0.0905 | -0.1661 | -0.3141 |
| O10 | -0.0262 | -0.0516 | 0.1332 |
| C11 | 0.0126 | -0.0440 | 0.2694 |
| H12 | 0.1607 | 0.3710 | 0.0169 |
| H13 | 0.0150 | 0.4115 | 0.1104 |
| H14 | 0.1567 | 0.3422 | 0.1923 |
| H15 | 0.1989 | 0.1087 | 0.1604 |
| H16 | 0.2091 | 0.1372 | -0.0139 |
| H17 | 0.1479 | -0.1947 | 0.0122 |
| H18 | -0.0708 | 0.0545 | -0.0997 |
| H19 | 0.0815 | -0.0006 | -0.1714 |
| H20 | -0.2350 | -0.1672 | 0.0340 |
| H21 | -0.2933 | -0.2585 | -0.1061 |
| H22 | -0.2819 | -0.0815 | -0.1140 |
| H23 | -0.1473 | -0.2505 | -0.3533 |
| H24 | -0.1453 | -0.0741 | -0.3349 |
| H25 | 0.0053 | -0.1630 | -0.3659 |
| H26 | -0.0660 | -0.0926 | 0.3263 |
| H27 | 0.1069 | -0.0960 | 0.2864 |
| H28 | 0.0209 | 0.0599 | 0.3016 |